## Conformers of C#CN1CCN(C(N)=O)CC1, calculated (gas phase, atoms numbered as in the SMILES, hydrogens last, from a machine-learned potential, ±0.1 kcal/mol)

conformer: shape, ΔE (kcal/mol)
1: C5-N6-C7-N8 27°; N6-C7-N8-H17 34°, 0.00
2: C5-N6-C7-N8 176°; N6-C7-N8-H17 -34°, 4.11
3: C5-N6-C7-N8 -169°; N6-C7-N8-H17 -27°, 4.31
4: C5-N6-C7-N8 9°; N6-C7-N8-H17 30°, 4.36
5: C5-N6-C7-N8 -179°; N6-C7-N8-H17 35°, 4.39